Enthalpies of isomers of C5H11NO3Si, calculated (gas phase, 298.15 K, ±0.8 kJ/mol):

{"isomer": "O=C(CCCO)O/N=C/[SiH3]", "delta_h_relative_to_the_lowest_isomer_listed_kj_per_mol": 0.0}
{"isomer": "O=C(CCCO)O/N=C\\[SiH3]", "delta_h_relative_to_the_lowest_isomer_listed_kj_per_mol": 0.6}